Computed positions (Å) and forces (eV/Å, ±0.009), a distorted molecule. Atoms in the order of the SMILES, hydrogens last

**CC(=O)C[C@@](N)(C#N)CS**

Energy above the relaxed shape: 7.456 eV

20
positions, forces
C 0.535 3.205 -0.421 -6.122 -4.480 -16.641
C 0.671 1.419 -0.754 -6.573 10.316 7.698
O 1.344 1.000 -1.508 7.335 -4.558 -7.914
C -0.324 0.750 0.041 -0.021 3.000 6.370
C -0.066 -0.576 -0.012 1.567 -12.937 2.126
N -0.369 -1.195 -1.317 1.412 6.917 -0.727
C 1.234 -1.174 0.651 3.302 1.604 -1.234
N 2.339 -1.500 0.973 -3.446 0.520 -0.549
C -0.907 -1.659 1.079 -5.550 8.869 -0.187
S -1.046 -3.312 1.013 0.188 -2.065 -0.325
H 0.909 3.365 0.370 4.747 2.851 10.704
H 1.065 3.600 -1.492 -0.957 -0.638 3.491
H -0.638 3.394 -0.701 2.880 -0.242 1.575
H -1.288 0.839 -0.257 -2.906 1.046 -1.437
H -0.436 1.105 1.309 0.859 -0.639 -3.744
H -0.320 -2.113 -1.433 0.202 -5.009 0.472
H 0.334 -0.805 -1.996 -1.127 -0.466 0.794
H -1.044 -1.007 2.066 1.240 -1.921 -1.248
H -2.052 -1.218 0.722 2.363 -1.617 0.526
H 0.192 -3.518 1.421 0.604 -0.549 0.253